Bonds broken and formed, calculated (gas phase, 298.15 K, bond dissociation enthalpies in kcal/mol, machine-learned potential, ±0.5 kcal/mol)

CCC(=S)OCS(C)=O + ClCl → Cl + CC(Cl)C(=S)OCS(C)=O: ΔH -26.5 kcal/mol
  broken: H-C in CCC(=S)OCS(C)=O 86.8, Cl-Cl in ClCl 57.8
  formed: H-Cl in Cl 103.0, C-Cl in CC(Cl)C(=S)OCS(C)=O 68.1

C#CCC(=O)C1CO1 + N → C#CCN + O=CC1CO1: ΔH 14.9 kcal/mol
  broken: C-C in C#CCC(=O)C1CO1 72.7, N-H in N 107.2
  formed: C-N in C#CCN 73.8, C-H in O=CC1CO1 91.2

NC(=O)CC(=O)NCO + Cl → OCCl + NC(=O)CC(N)=O: ΔH 5.7 kcal/mol
  broken: C-N in NC(=O)CC(=O)NCO 100.1, Cl-H in Cl 103.0
  formed: C-Cl in OCCl 83.2, N-H in NC(=O)CC(N)=O 114.2

CN(CCCO)[N+](=O)[O-] + N → NO + CCCN(C)[N+](=O)[O-]: ΔH 37.9 kcal/mol
  broken: O-C in CN(CCCO)[N+](=O)[O-] 96.2, N-H in N 107.2
  formed: O-N in NO 63.6, C-H in CCCN(C)[N+](=O)[O-] 101.9

CC=NCC=O + Cl → O=CCN=CCl + C: ΔH 3.0 kcal/mol
  broken: C-C in CC=NCC=O 92.0, Cl-H in Cl 103.0
  formed: C-Cl in O=CCN=CCl 87.3, C-H in C 104.7